Calculated reaction enthalpies from bond strengths (gas phase, 298.15 K, bond dissociation enthalpies in kcal/mol, machine-learned potential, ±0.6 kcal/mol)

OCc1cnccc1-c1ccccc1 + chlorine (ClCl) -> chlorobenzene (Clc1ccccc1) + OCc1cnccc1Cl; broken C-C in OCc1cnccc1-c1ccccc1 116.8, Cl-Cl in chlorine (ClCl) 57.8; formed C-Cl in chlorobenzene (Clc1ccccc1) 96.9, C-Cl in OCc1cnccc1Cl 96.9; ΔH 174.6 - 193.8 = -19.2 kcal/mol